# Conformers (calculated, gas phase, atoms numbered as in the SMILES, hydrogens last, from a machine-learned potential, ±0.1 kcal/mol)

## CC(=O)c1cscc1C#N

conformer  shape              relative energy (kcal/mol)
1          C1-C2-C4-C5 -180°  0.00
2          C1-C2-C4-C5 0°     1.26

## C=C[C@@H]1[C@H](Cl)CNC[C@@H]1S(N)(=O)=O

conformer  shape                                                                                                                    relative energy (kcal/mol)
1          C1-C2-C3-C4 -122°; C8-C9-S10-N11 -52°; C9-S10-N11-H25 134°; C2 on C3 axial; Cl5 on C4 equatorial; S10 on C9 equatorial   0.00
2          C1-C2-C3-C4 -121°; C8-C9-S10-N11 -53°; C9-S10-N11-H25 135°; C2 on C3 axial; Cl5 on C4 equatorial; S10 on C9 equatorial   0.20
3          C1-C2-C3-C4 -107°; C8-C9-S10-N11 -168°; C9-S10-N11-H25 106°; C2 on C3 axial; Cl5 on C4 equatorial; S10 on C9 equatorial  1.01
4          C1-C2-C3-C4 -121°; C8-C9-S10-N11 71°; C9-S10-N11-H25 112°; C2 on C3 axial; Cl5 on C4 equatorial; S10 on C9 equatorial    1.26
5          C1-C2-C3-C4 0°; C8-C9-S10-N11 71°; C9-S10-N11-H25 -124°; C2 on C3 axial; Cl5 on C4 equatorial; S10 on C9 equatorial      3.67

## CC#C[C@@H](CC(C)=O)c1ccccc1

conformer  shape                                                    relative energy (kcal/mol)
1          C3-C4-C5-C6 -176°; C4-C5-C6-C7 -117°; C3-C4-C9-C10 142°  0.00
2          C3-C4-C5-C6 -66°; C4-C5-C6-C7 138°; C3-C4-C9-C10 154°    0.58
3          C3-C4-C5-C6 -56°; C4-C5-C6-C7 -47°; C3-C4-C9-C10 149°    1.15
4          C3-C4-C5-C6 177°; C4-C5-C6-C7 48°; C3-C4-C9-C10 -79°     2.11
5          C3-C4-C5-C6 77°; C4-C5-C6-C7 -58°; C3-C4-C9-C10 169°     2.24